## Proton affinities of CCc1cccc(OCS(C)(=O)=O)c1 (computed, isolated molecules, 298.15 K, ±2 kJ/mol)

ion formed	atom	proton affinity (kJ/mol)
CCc1cccc(OCS(C)(=O)=[OH+])c1	O	821
CCc1cccc([OH+]CS(C)(=O)=O)c1	O	790